# Bonds broken and formed, computed (gas phase, 298.15 K, bond dissociation enthalpies in kJ/mol, from a machine-learned potential, ±2 kJ/mol)

FC1CCN(Cl)CC1 + F (hydrogen fluoride) → FC1CCN(F)CC1 + Cl (hydrogen chloride)
Broken: N-Cl in FC1CCN(Cl)CC1 247.3, F-H in F (hydrogen fluoride) 570.3
Formed: N-F in FC1CCN(F)CC1 301.4, Cl-H in Cl (hydrogen chloride) 431.1
ΔH = 817.6 - 732.5 = 85.1 kJ/mol

FN1CCC(Br)CC1 + Cl (hydrogen chloride) → FN1CCC(Cl)(Br)CC1 + [H][H] (hydrogen)
Broken: C-H in FN1CCC(Br)CC1 408.5, Cl-H in Cl (hydrogen chloride) 431.1
Formed: C-Cl in FN1CCC(Cl)(Br)CC1 337.1, H-H in [H][H] (hydrogen) 435.4
ΔH = 839.6 - 772.5 = 67.1 kJ/mol